Calculated vibrations (gas phase, harmonic):

O=C(N[C@@H]1C[C@@H]2CSCN[C@H]2C1)[C@H]1CNCSC1, C12H21N3OS2

Harmonic vibrations (cm^-1): 17, 30, 31, 80, 88, 141, 164, 179, 190, 210, 218, 260, 293, 295, 331, 356, 365, 372, 404, 420, 455, 477, 499, 522, 525, 600, 605, 681, 683, 719, 758, 774, 778, 799, 828, 840, 856, 858, 875, 877, 931, 937, 956, 986, 1010, 1026, 1037, 1066, 1081, 1090, 1098, 1104, 1114, 1143, 1151, 1157, 1174, 1177, 1194, 1213, 1237, 1252, 1267, 1272, 1276, 1282, 1308, 1313, 1316, 1327, 1328, 1334, 1360, 1361, 1362, 1396, 1398, 1404, 1420, 1469, 1470, 1473, 1474, 1483, 1488, 1495, 1498, 1504, 1555, 1723, 2960, 2971, 3028, 3034, 3038, 3047, 3053, 3056, 3058, 3058, 3080, 3099, 3102, 3110, 3112, 3113, 3121, 3130, 3494, 3520, 3660
Zero-point energy: 884.0 kJ/mol
Entropy at 298.15 K (vibrations below 60 cm^-1 counted as 60): 552.7 J/(mol K)
Rotational constants (GHz): 0.976, 0.126, 0.124

O=C(N[C@@H]1C[C@@H]2NCCC[C@H]21)c1cnc[nH]1, C11H16N4O

Harmonic vibrations (cm^-1): 6, 32, 56, 70, 134, 168, 208, 218, 255, 280, 328, 342, 426, 441, 456, 477, 499, 533, 556, 605, 637, 646, 692, 772, 807, 817, 826, 846, 856, 862, 866, 895, 937, 940, 972, 987, 1018, 1022, 1070, 1092, 1100, 1118, 1136, 1150, 1164, 1170, 1189, 1191, 1217, 1232, 1239, 1250, 1272, 1279, 1290, 1314, 1326, 1341, 1361, 1372, 1375, 1402, 1426, 1450, 1458, 1462, 1486, 1492, 1499, 1501, 1510, 1562, 1606, 1720, 2924, 2946, 3004, 3035, 3038, 3063, 3085, 3088, 3093, 3122, 3139, 3244, 3268, 3507, 3636, 3646
Zero-point energy: 718.7 kJ/mol
Entropy at 298.15 K (vibrations below 60 cm^-1 counted as 60): 491.0 J/(mol K)
Rotational constants (GHz): 1.567, 0.206, 0.205

O=C(N[C@@H]1C[C@H]2NCCC[C@H]21)c1cnc[nH]1, C11H16N4O

Harmonic vibrations (cm^-1): 24, 37, 50, 73, 113, 161, 174, 210, 268, 276, 340, 358, 402, 408, 424, 446, 497, 518, 606, 624, 646, 691, 697, 764, 775, 808, 829, 846, 848, 862, 873, 898, 937, 941, 967, 981, 1008, 1033, 1043, 1091, 1096, 1101, 1112, 1139, 1156, 1161, 1186, 1203, 1215, 1236, 1248, 1261, 1270, 1272, 1286, 1313, 1325, 1347, 1357, 1374, 1385, 1396, 1408, 1420, 1458, 1474, 1482, 1491, 1492, 1495, 1510, 1548, 1606, 1714, 2934, 3000, 3018, 3046, 3046, 3054, 3082, 3087, 3096, 3124, 3136, 3246, 3268, 3539, 3637, 3646
Zero-point energy: 718.0 kJ/mol
Entropy at 298.15 K (vibrations below 60 cm^-1 counted as 60): 493.5 J/(mol K)
Rotational constants (GHz): 1.557, 0.242, 0.221

O=C(NC1C[C@@H]2NCN[C@H]2C1)c1cncc(Oc2nnn[nH]2)c1, C13H16N8O2

Harmonic vibrations (cm^-1): 15, 20, 30, 36, 50, 56, 67, 122, 151, 158, 208, 227, 241, 258, 301, 315, 326, 360, 366, 407, 436, 473, 484, 502, 528, 533, 556, 605, 623, 633, 674, 678, 710, 719, 738, 770, 777, 818, 837, 847, 870, 892, 919, 920, 934, 946, 975, 986, 991, 996, 1001, 1022, 1044, 1051, 1066, 1077, 1088, 1114, 1127, 1135, 1158, 1170, 1182, 1185, 1189, 1208, 1242, 1257, 1261, 1274, 1286, 1290, 1308, 1312, 1335, 1342, 1365, 1370, 1393, 1394, 1396, 1422, 1438, 1460, 1469, 1472, 1497, 1499, 1505, 1531, 1549, 1612, 1632, 1645, 1734, 2937, 2999, 3046, 3059, 3063, 3100, 3111, 3122, 3129, 3186, 3206, 3233, 3481, 3558, 3624, 3674
Zero-point energy: 817.7 kJ/mol
Entropy at 298.15 K (vibrations below 60 cm^-1 counted as 60): 600.9 J/(mol K)
Rotational constants (GHz): 0.363, 0.132, 0.102